Isomers of C17H30S3Si, computed (gas phase, 298.15 K, ±0.3 kcal/mol)

isomer	enthalpy above the lowest of these (kcal/mol)
C[Si](C)(C)[C@H]1C[C@H]2C[C@@H](CS[C@]34CSC[C@H]3CCS4)C[C@H]21	2.8
C[Si](C)(C)[C@H]1C[C@H]2C[C@H](CS[C@]34CSC[C@H]3CCS4)C[C@H]21	0.0
C[Si](C)(C)[C@H]1C[C@H]2C[C@@H](CS[C@]34CSC[C@@H]3CCS4)C[C@H]21	7.6